## Bond dissociation enthalpies (calculated, gas phase, 298.15 K, ±2 kJ/mol)

### CC(=O)OCC(=N)N

bond,radicals formed,bond dissociation enthalpy (kJ/mol)
C-O,CC([O])=O + [CH2]C(=N)N,339.8
C-C,[CH2]OC(C)=O + N=[C]N,370.4
C-H,CC(=O)O[CH]C(=N)N + [H],378.2
C-C,[CH3] + N=C(N)CO[C]=O,399.6
N-H,CC(=O)OCC(=[N])N + [H],402.4
C-N,CC(=O)OC[C]=N + [NH2],409.2
C-O,C[C]=O + N=C(N)C[O],411.1
C-H,[CH2]C(=O)OCC(=N)N + [H],412.8
N-H,CC(=O)OCC([NH])=N + [H],421.8

### CC(C)(C)OC(OC(=O)c1cc[nH]n1)c1c[nH]cc1O

bond,radicals formed,bond dissociation enthalpy (kJ/mol)
C-O,CC(C)(C)[O] + O=C(O[CH]c1c[nH]cc1O)c1cc[nH]n1,331.0
O-H,CC(C)(C)OC(OC(=O)c1cc[nH]n1)c1c[nH]cc1[O] + [H],343.9
C-O,CC(C)(C)O[CH]c1c[nH]cc1O + [O]C(=O)c1cc[nH]n1,344.5
C-O,C[C](C)C + [O]C(OC(=O)c1cc[nH]n1)c1c[nH]cc1O,358.9
N-H,CC(C)(C)OC(OC(=O)c1cc[nH]n1)C1=C[N]C=C1O + [H],359.4
C-C,[CH3] + C[C](C)OC(OC(=O)c1cc[nH]n1)c1c[nH]cc1O,367.8
C-H,CC(C)(C)O[C](OC(=O)c1cc[nH]n1)c1c[nH]cc1O + [H],383.5
C-O,CC(C)(C)OC([O])c1c[nH]cc1O + O=[C]c1cc[nH]n1,411.1
C-H,[CH2]C(C)(C)OC(OC(=O)c1cc[nH]n1)c1c[nH]cc1O + [H],425.3
C-C,CC(C)(C)OC(O[C]=O)c1c[nH]cc1O + [c]1cc[nH]n1,459.0
N-H,CC(C)(C)OC(OC(=O)C1=N[N]C=C1)c1c[nH]cc1O + [H],462.1
C-C,CC(C)(C)O[CH]OC(=O)c1cc[nH]n1 + Oc1[c]c[nH]c1,469.5
C-O,CC(C)(C)OC(OC(=O)c1cc[nH]n1)c1[c]c[nH]c1 + [OH],490.6
C-H,CC(C)(C)OC(OC(=O)c1cc[nH]n1)c1[c][nH]cc1O + [H],499.1
C-H,CC(C)(C)OC(OC(=O)c1cc[nH]n1)c1c[nH][c]c1O + [H],501.2
C-H,CC(C)(C)OC(OC(=O)c1c[c][nH]n1)c1c[nH]cc1O + [H],501.3
C-H,CC(C)(C)OC(OC(=O)c1[c]c[nH]n1)c1c[nH]cc1O + [H],510.4

### NC(=O)C=CC=Nc1ccccc1

bond,radicals formed,bond dissociation enthalpy (kJ/mol)
C-N,[N]=CC=CC(N)=O + [c]1ccccc1,388.3
C-H,NC(=O)C=C[C]=Nc1ccccc1 + [H],410.3
C-N,[NH2] + O=[C]C=CC=Nc1ccccc1,411.3
C-C,N[C]=O + [CH]=CC=Nc1ccccc1,415.7
C-H,NC(=O)C=[C]C=Nc1ccccc1 + [H],433.6
C-C,[CH]=CC(N)=O + [CH]=Nc1ccccc1,439.2
C-H,NC(=O)[C]=CC=Nc1ccccc1 + [H],461.0
N-H,[NH]C(=O)C=CC=Nc1ccccc1 + [H],465.6
C-H,NC(=O)C=CC=Nc1c[c]ccc1 + [H],470.5
C-H,NC(=O)C=CC=Nc1[c]cccc1 + [H],470.6
C-H,NC(=O)C=CC=Nc1cc[c]cc1 + [H],473.7